## Conformers, calculated (gas phase, atoms numbered as in the SMILES, hydrogens last, machine-learned potential, ±0.1 kcal/mol)

### CC(=O)[C@H]1CC[C@H]2N[C@H](N(C)C)C[C@H]2[C@H]1Oc1ccnnc1

conformer,shape,energy above the lowest (kcal/mol)
1,C1-C2-C4-C5 179°; N8-C9-N10-C11 -58°; C14-C15-O16-C17 -155°; C15-O16-C17-C18 -178°; C2 on C4 axial; N8 on C7 equatorial; C13 on C14 axial; O16 on C15 equatorial,0.00
2,C1-C2-C4-C5 179°; N8-C9-N10-C11 50°; C14-C15-O16-C17 -76°; C15-O16-C17-C18 -5°; C2 on C4 axial; N8 on C7 equatorial; C13 on C14 axial; O16 on C15 equatorial,1.00
3,C1-C2-C4-C5 43°; N8-C9-N10-C11 179°; C14-C15-O16-C17 -108°; C15-O16-C17-C18 -28°,1.44
4,C1-C2-C4-C5 -177°; N8-C9-N10-C11 58°; C14-C15-O16-C17 -96°; C15-O16-C17-C18 7°,1.87
5,C1-C2-C4-C5 179°; N8-C9-N10-C11 -63°; C14-C15-O16-C17 -156°; C15-O16-C17-C18 3°; C2 on C4 axial; N8 on C7 equatorial; C13 on C14 axial; O16 on C15 equatorial,2.21

### CC(=O)[C@H]1CC[C@H]2N[C@H](N(C)C)C[C@H]2[C@@H]1Oc1ccnnc1

conformer,shape,energy above the lowest (kcal/mol)
1,C1-C2-C4-C5 29°; N8-C9-N10-C11 170°; C14-C15-O16-C17 159°; C15-O16-C17-C18 -3°; C2 on C4 axial; N8 on C7 equatorial; C13 on C14 axial; O16 on C15 axial,0.00
2,C1-C2-C4-C5 34°; N8-C9-N10-C11 50°; C14-C15-O16-C17 158°; C15-O16-C17-C18 -3°; C2 on C4 axial; N8 on C7 equatorial; C13 on C14 axial; O16 on C15 axial,0.61
3,C1-C2-C4-C5 90°; N8-C9-N10-C11 178°; C14-C15-O16-C17 154°; C15-O16-C17-C18 -5°,0.83
4,C1-C2-C4-C5 50°; N8-C9-N10-C11 165°; C14-C15-O16-C17 161°; C15-O16-C17-C18 178°,1.02

### CC(=O)[C@H]1CC[C@H]2N[C@H](N(C)C)C[C@@H]2[C@H]1Oc1ccnnc1

conformer,shape,energy above the lowest (kcal/mol)
1,C1-C2-C4-C5 130°; N8-C9-N10-C11 -53°; C14-C15-O16-C17 -158°; C15-O16-C17-C18 2°; C2 on C4 axial; N8 on C7 equatorial; C13 on C14 equatorial; O16 on C15 equatorial,0.00
2,C1-C2-C4-C5 168°; N8-C9-N10-C11 -52°; C14-C15-O16-C17 -160°; C15-O16-C17-C18 3°; C2 on C4 axial; N8 on C7 equatorial; C13 on C14 equatorial; O16 on C15 equatorial,0.21
3,C1-C2-C4-C5 167°; N8-C9-N10-C11 -63°; C14-C15-O16-C17 -161°; C15-O16-C17-C18 4°; C2 on C4 axial; N8 on C7 equatorial; C13 on C14 equatorial; O16 on C15 equatorial,0.34
4,C1-C2-C4-C5 127°; N8-C9-N10-C11 -173°; C14-C15-O16-C17 -84°; C15-O16-C17-C18 168°; C2 on C4 axial; N8 on C7 equatorial; C13 on C14 equatorial; O16 on C15 equatorial,1.34
5,C1-C2-C4-C5 154°; N8-C9-N10-C11 67°; C14-C15-O16-C17 -91°; C15-O16-C17-C18 -4°; C2 on C4 axial; N8 on C7 equatorial; C13 on C14 equatorial; O16 on C15 equatorial,1.97